**Conformers (computed, gas phase, atoms numbered as in the SMILES, hydrogens last, ±0.1 kcal/mol)**

**CS[C@@H]1C(=O)NC(=O)[C@@H]1CF**

conformer: shape | energy above the lowest (kcal/mol)
1: C1-S2-C3-C4 -69°; C7-C9-C10-F11 168° | 0.00
2: C1-S2-C3-C4 36°; C7-C9-C10-F11 -54° | 0.91
3: C1-S2-C3-C4 -77°; C7-C9-C10-F11 -57° | 0.92
4: C1-S2-C3-C4 47°; C7-C9-C10-F11 167° | 1.26
5: C1-S2-C3-C4 -163°; C7-C9-C10-F11 -56° | 2.31

**CS[C@@H]1C(=O)NC(=O)[C@H]1CF**

1: C1-S2-C3-C4 -68°; C7-C9-C10-F11 64° | 0.00
2: C1-S2-C3-C4 52°; C7-C9-C10-F11 66° | 0.91
3: C1-S2-C3-C4 -68°; C7-C9-C10-F11 -180° | 1.16
4: C1-S2-C3-C4 -174°; C7-C9-C10-F11 -178° | 2.54
5: C1-S2-C3-C4 53°; C7-C9-C10-F11 179° | 2.56

**CS[C@@H]1C(=O)NC(=O)[C@@H]1Cc1ccccc1**

1: C1-S2-C3-C4 -70°; C7-C9-C10-C11 164°; C9-C10-C11-C12 -76° | 0.00
2: C1-S2-C3-C4 -70°; C7-C9-C10-C11 165°; C9-C10-C11-C12 -73° | 0.01
3: C1-S2-C3-C4 51°; C7-C9-C10-C11 164°; C9-C10-C11-C12 109° | 1.32
4: C1-S2-C3-C4 -73°; C7-C9-C10-C11 -43°; C9-C10-C11-C12 -88° | 1.57
5: C1-S2-C3-C4 -67°; C7-C9-C10-C11 87°; C9-C10-C11-C12 90° | 1.86

**CS[C@@H]1C(=O)NC(=O)[C@H]1Cc1ccccc1**

1: C1-S2-C3-C4 -73°; C7-C9-C10-C11 69°; C9-C10-C11-C12 98° | 0.00
2: C1-S2-C3-C4 -68°; C7-C9-C10-C11 63°; C9-C10-C11-C12 97° | 0.05
3: C1-S2-C3-C4 -69°; C7-C9-C10-C11 -178°; C9-C10-C11-C12 72° | 0.79
4: C1-S2-C3-C4 -69°; C7-C9-C10-C11 -180°; C9-C10-C11-C12 70° | 0.81
5: C1-S2-C3-C4 52°; C7-C9-C10-C11 69°; C9-C10-C11-C12 98° | 0.83

**CS[C@@H]1C(=O)NC(=O)[C@H]1Cl**

conformer: shape; energy above the lowest (kcal/mol)
1: C1-S2-C3-C4 -67°; 0.00
2: C1-S2-C3-C4 52°; 1.15
3: C1-S2-C3-C4 -174°; 1.47

**CS[C@@H]1C(=O)NC(=O)[C@@H]1F**

1: C1-S2-C3-C4 -67°; 0.00
2: C1-S2-C3-C4 47°; 0.68
3: C1-S2-C3-C4 -76°; 1.03
4: C1-S2-C3-C4 -169°; 1.49